**Interaction energies of CC[C@@H](N)Br and CN, Br···N, calculated (gas phase, molecules kept rigid in the shapes that they have in contact, zero with the same shapes far apart, ±0.1 kcal/mol)**

distance (Å): energy (kcal/mol)
3.18: -5.7
3.38: -7.6
3.58: -8.1
3.78: -7.8
3.98: -7.0
4.28: -5.6
4.58: -4.3
5.08: -2.5
5.58: -1.5
6.58: -0.6
7.58: -0.3
9.58: -0.1